Relaxed molecules, calculated positions (Å). Atoms in no particular order

atom x y z
N1 -0.212 2.776 -1.936
H2 -1.930 2.687 -0.813
C3 0.053 0.016 -1.434
H4 1.979 -1.189 0.129
C5 -1.103 2.106 -1.202
H6 -1.774 0.268 -0.319
C7 0.227 -1.441 -1.118
C8 -0.529 0.073 3.109
H9 -0.748 -1.921 -1.035
H10 1.840 0.197 -2.627
C11 -1.017 0.747 -0.927
C12 0.592 -0.055 2.227
C13 0.987 0.708 -2.200
O14 -0.939 -1.570 1.654
H15 0.772 -1.933 -1.923
C16 0.296 -1.062 1.368
H17 -2.393 -1.156 3.070
C18 -1.421 -0.865 2.716
H19 -0.651 0.767 3.921
H20 1.142 -2.721 0.357
H21 1.495 0.530 2.222
C22 0.995 -1.651 0.200
C23 0.813 2.069 -2.421
H24 1.528 2.620 -3.017

Bonds of each atom but hydrogen, with their lengths:
N1: C5 1.335, C23 1.336
C3: C7 1.501, C11 1.392, C13 1.392
C5: N1 1.335, H2 1.083, C11 1.389
C7: C3 1.501, H9 1.090, H15 1.090, C22 1.540
C8: C12 1.432, C18 1.353, H19 1.075
C11: C3 1.392, C5 1.389, H6 1.083
C12: C8 1.432, C16 1.356, H21 1.076
C13: C3 1.392, H10 1.082, C23 1.390
O14: C16 1.366, C18 1.363
C16: C12 1.356, O14 1.366, C22 1.483
C18: C8 1.353, O14 1.363, H17 1.075
C22: H4 1.089, C7 1.540, C16 1.483, H20 1.091
C23: N1 1.336, C13 1.390, H24 1.082

Aromatic bonds: N1:C5, N1:C23, C3:C11, C3:C13, C5:C11, C8:C12, C8:C18, C12:C16, C13:C23, O14:C16, O14:C18

SMILES: c1coc(CCc2ccncc2)c1

Atoms in the order of the SMILES: C8, C18, O14, C16, C22, C7, C3, C13, C23, N1, C5, C11, C12

atom x y z
O1 -0.691 -2.122 1.292
O2 -2.247 0.047 0.227
H3 1.638 0.352 -2.228
H4 0.603 1.621 1.053
C5 0.031 0.717 0.833
C6 -1.417 1.134 0.562
C7 0.657 0.020 -0.338
H8 0.495 1.613 -1.743
H9 -1.461 1.833 -0.275
C10 0.187 -2.307 0.466
H11 0.049 0.080 1.716
H12 -1.953 -0.713 0.743
C13 0.714 -1.318 -0.477
H14 1.236 -1.735 -1.330
H15 -1.791 1.658 1.448
H16 2.057 1.511 -0.953
C17 1.250 0.914 -1.381
H18 0.644 -3.307 0.388

Bonds of each atom but hydrogen, with their lengths:
O1: C10 1.220
O2: C6 1.408, H12 0.965
C5: H4 1.092, C6 1.531, C7 1.500, H11 1.089
C6: O2 1.408, C5 1.531, H9 1.091, H15 1.095
C7: C5 1.500, C13 1.346, C17 1.496
C10: O1 1.220, C13 1.465, H18 1.102
C13: C7 1.346, C10 1.465, H14 1.084
C17: H3 1.088, C7 1.496, H8 1.091, H16 1.091

Double bonds: O1=C10, C7=C13

C7=C13 Z: C5 and C10 on the same side

SMILES: C/C(=C/C=O)CCO

Atoms in the order of the SMILES: C17, C7, C13, C10, O1, C5, C6, O2

atom x y z
H1 0.913 -2.953 -1.410
Cl2 0.322 1.897 2.192
H3 -2.111 2.599 -0.525
O4 -1.498 2.501 0.209
H5 1.790 -0.119 0.688
H6 0.565 -0.936 1.588
O7 -0.456 -0.987 -1.566
C8 0.723 -0.354 0.677
N9 -0.891 1.284 -0.061
H10 -0.879 -0.136 -1.387
O11 1.130 -2.442 -0.628
C12 -0.031 0.925 0.807
B13 0.423 -1.279 -0.580

Bonds of each atom but hydrogen, with their lengths:
Cl2: C12 1.728
O4: H3 0.961, N9 1.387
O7: H10 0.967, B13 1.353
C8: H5 1.093, H6 1.093, C12 1.490, B13 1.589
N9: O4 1.387, C12 1.274
O11: H1 0.959, B13 1.362
C12: Cl2 1.728, C8 1.490, N9 1.274
B13: O7 1.353, C8 1.589, O11 1.362

Double bond: N9=C12

N9=C12 Z: O4 and Cl2 on the same side

SMILES: O/N=C(\Cl)CB(O)O

Atoms in the order of the SMILES: O4, N9, C12, Cl2, C8, B13, O11, O7

atom x y z
F1 2.699 -1.124 1.846
H2 -3.545 -0.383 -1.330
C3 1.621 1.265 -0.762
H4 1.307 1.059 -1.782
H5 -2.587 -1.553 1.203
C6 0.243 0.043 0.777
O7 0.679 2.161 -0.166
C8 -1.284 -0.385 -1.366
H9 -0.777 -0.815 -2.229
H10 0.288 -0.265 1.821
F11 3.929 -0.025 0.460
H12 -2.776 -1.980 -1.263
H13 2.589 1.758 -0.774
C14 -0.800 -0.797 0.046
O15 -0.991 2.079 1.315
C16 1.606 -0.011 0.087
F17 2.712 1.032 1.892
C18 -0.120 1.517 0.720
C19 -2.274 -0.782 0.502
H20 1.720 -0.901 -0.530
H21 -1.315 0.701 -1.470
H22 -0.441 -1.828 0.018
H23 -2.550 0.196 0.890
C24 2.742 -0.030 1.079
C25 -2.676 -0.934 -0.982

Bonds of each atom but hydrogen, with their lengths:
F1: C24 1.337
C3: H4 1.087, O7 1.430, H13 1.086, C16 1.533
C6: H10 1.089, C14 1.526, C16 1.529, C18 1.519
O7: C3 1.430, C18 1.356
C8: H9 1.089, C14 1.548, H21 1.091, C25 1.545
F11: C24 1.339
C14: C6 1.526, C8 1.548, C19 1.543, H22 1.092
O15: C18 1.195
C16: C3 1.533, C6 1.529, H20 1.089, C24 1.508
F17: C24 1.338
C18: C6 1.519, O7 1.356, O15 1.195
C19: H5 1.088, C14 1.543, H23 1.088, C25 1.545
C24: F1 1.337, F11 1.339, C16 1.508, F17 1.338
C25: H2 1.086, C8 1.545, H12 1.088, C19 1.545

Double bond: O15=C18

C16 [C@@H]: H20, C24, C6 clockwise seen from C3

SMILES: O=C1OC[C@@H](C(F)(F)F)[C@@H]1C1CCC1

Atoms in the order of the SMILES: O15, C18, O7, C3, C16, C24, F11, F1, F17, C6, C14, C19, C25, C8

atom x y z
H1 0.258 -0.412 2.759
H2 -0.813 2.375 -1.785
H3 0.966 -1.824 0.781
C4 -1.354 -0.627 0.695
N5 -2.349 -1.218 0.694
H6 1.371 -0.111 -1.716
C7 -0.048 0.067 0.794
C8 -0.076 1.364 0.017
H9 -1.808 0.916 -1.260
H10 1.877 -1.777 -1.475
H11 2.011 -0.424 0.602
C12 1.101 -1.047 -1.231
C13 -1.062 1.659 -1.013
H14 0.890 1.860 -0.002
H15 -0.486 1.023 2.535
N16 0.248 0.419 2.181
C17 1.063 -0.858 0.279
H18 -0.475 -2.198 -1.362
O19 -1.175 2.220 0.306
O20 -0.142 -1.412 -1.800

Bonds of each atom but hydrogen, with their lengths:
C4: N5 1.157, C7 1.482
N5: C4 1.157
C7: C4 1.482, C8 1.512, N16 1.461, C17 1.535
C8: C7 1.512, C13 1.456, H14 1.086, O19 1.423
C12: H6 1.088, H10 1.093, C17 1.522, O20 1.415
C13: H2 1.082, C8 1.456, H9 1.081, O19 1.438
N16: H1 1.012, C7 1.461, H15 1.014
C17: H3 1.093, C7 1.535, H11 1.092, C12 1.522
O19: C8 1.423, C13 1.438
O20: C12 1.415, H18 0.959

Triple bond: C4#N5

SMILES: N#C[C@@](N)(CCO)[C@H]1CO1

Atoms in the order of the SMILES: N5, C4, C7, N16, C17, C12, O20, C8, C13, O19

atom x y z
H1 0.112 0.242 -1.829
H2 -2.617 -0.348 -1.657
C3 -2.162 -0.287 -0.668
O4 -0.980 -1.028 -0.616
H5 2.171 -0.091 -0.415
H6 -1.654 0.533 1.551
H7 -2.814 -0.728 0.089
C8 0.024 1.669 0.853
O9 0.639 1.858 -0.169
O10 -1.984 1.080 -0.424
H11 1.006 0.731 2.461
O12 1.294 -1.412 0.919
C13 0.662 1.737 2.213
H14 1.520 2.403 2.185
C15 1.148 -1.625 -1.517
H16 0.894 -2.681 -1.398
C17 -0.115 -0.820 -1.742
H18 -1.973 2.239 1.243
H19 0.352 -1.346 0.737
H20 2.902 -1.695 -0.277
C21 1.955 -1.159 -0.316
H22 -0.637 -1.155 -2.643
H23 1.766 -1.533 -2.413
C24 -1.464 1.354 0.851
H25 -0.044 2.059 2.978

Bonds of each atom but hydrogen, with their lengths:
C3: H2 1.090, O4 1.396, H7 1.092, O10 1.400
O4: C3 1.396, C17 1.435
C8: O9 1.208, C13 1.504, C24 1.521
O9: C8 1.208
O10: C3 1.400, C24 1.404
O12: H19 0.962, C21 1.423
C13: C8 1.504, H11 1.092, H14 1.087, H25 1.090
C15: H16 1.093, C17 1.515, C21 1.520, H23 1.092
C17: H1 1.089, O4 1.435, C15 1.515, H22 1.094
C21: H5 1.094, O12 1.423, C15 1.520, H20 1.089
C24: H6 1.096, C8 1.521, O10 1.404, H18 1.094

Double bond: C8=O9

SMILES: CC(=O)COCOCCCO

Atoms in the order of the SMILES: C13, C8, O9, C24, O10, C3, O4, C17, C15, C21, O12

atom x y z
Cl1 -2.783 -2.635 0.798
O2 1.261 -1.205 -0.399
C3 -0.806 -0.824 0.645
H4 -1.453 -0.148 1.177
C5 -1.226 -2.081 0.343
C6 0.963 0.971 0.501
H7 0.897 3.494 -0.572
H8 -1.090 2.170 -0.886
Si9 0.385 2.143 -0.861
H10 0.894 1.675 -2.160
C11 0.517 -0.427 0.221
O12 -0.516 -2.966 -0.302
H13 0.553 1.324 1.448
H14 2.050 0.995 0.540
H15 0.355 -2.487 -0.494

Bonds of each atom but hydrogen, with their lengths:
Cl1: C5 1.714
O2: C11 1.242
C3: H4 1.076, C5 1.359, C11 1.445
C5: Cl1 1.714, C3 1.359, O12 1.305
C6: Si9 1.888, C11 1.494, H13 1.091, H14 1.088
Si9: C6 1.888, H7 1.473, H8 1.475, H10 1.472
C11: O2 1.242, C3 1.445, C6 1.494
O12: C5 1.305, H15 1.012

Double bonds: O2=C11, C3=C5

C3=C5 E: C11 and Cl1 on opposite sides

SMILES: O=C(/C=C(\O)Cl)C[SiH3]

Atoms in the order of the SMILES: O2, C11, C3, C5, O12, Cl1, C6, Si9

atom x y z
H1 0.849 -3.649 0.280
H2 -0.798 -4.383 0.690
C3 -0.822 -2.420 -0.078
C4 0.340 1.230 -0.210
C5 -0.334 -0.007 0.303
H6 1.589 3.374 -0.289
F7 -0.232 4.108 -0.628
H8 0.969 -1.422 -0.661
C9 0.645 3.507 0.230
O10 0.120 2.278 0.641
H11 -1.904 -2.349 -0.026
H12 0.726 4.120 1.121
O13 0.991 1.323 -1.213
H14 0.026 -0.191 1.316
C15 -0.099 -1.216 -0.593
H16 -1.399 0.215 0.399
H17 -0.437 -0.976 -1.601
C18 -0.227 -3.543 0.320

Bonds of each atom but hydrogen, with their lengths:
C3: H11 1.086, C15 1.496, C18 1.332
C4: C5 1.499, O10 1.368, O13 1.199
C5: C4 1.499, H14 1.091, C15 1.523, H16 1.092
F7: C9 1.366
C9: H6 1.085, F7 1.366, O10 1.398, H12 1.085
O10: C4 1.368, C9 1.398
O13: C4 1.199
C15: C3 1.496, C5 1.523, H8 1.090, H17 1.090
C18: H1 1.082, H2 1.081, C3 1.332

Double bonds: C3=C18, C4=O13

SMILES: C=CCCC(=O)OCF

Atoms in the order of the SMILES: C18, C3, C15, C5, C4, O13, O10, C9, F7